Calculated effects of one substituent (isolated molecules, 298.15 K, from a machine-learned potential, ±2 kJ/mol)

Bond dissociation enthalpy:

substituent: molecule | product | bond dissociation enthalpy (kJ/mol)
ethynyl: C#CC(O)(C[N+](=O)[O-])OC | C#C[C](C[N+](=O)[O-])OC + [OH] | 358.7
4-(trifluoromethyl)phenyl: COC(O)(C[N+](=O)[O-])c1ccc(C(F)(F)F)cc1 | CO[C](C[N+](=O)[O-])c1ccc(C(F)(F)F)cc1 + [OH] | 381.2
4-fluorophenyl: COC(O)(C[N+](=O)[O-])c1ccc(F)cc1 | CO[C](C[N+](=O)[O-])c1ccc(F)cc1 + [OH] | 384.9
mercapto: COC(O)(S)C[N+](=O)[O-] | CO[C](S)C[N+](=O)[O-] + [OH] | 398.2
chloromethyl: COC(O)(CCl)C[N+](=O)[O-] | CO[C](CCl)C[N+](=O)[O-] + [OH] | 407.6
H: COC(O)C[N+](=O)[O-] | CO[CH]C[N+](=O)[O-] + [OH] | 409.0
dimethylamino: COC(O)(C[N+](=O)[O-])N(C)C | CO[C](C[N+](=O)[O-])N(C)C + [OH] | 409.1
ethyl: CCC(O)(C[N+](=O)[O-])OC | CC[C](C[N+](=O)[O-])OC + [OH] | 414.0
trifluoromethoxy: COC(O)(C[N+](=O)[O-])OC(F)(F)F | CO[C](C[N+](=O)[O-])OC(F)(F)F + [OH] | 433.0

Deprotonation enthalpy:

substituent: molecule | product | deprotonation enthalpy (kJ/mol)
mercapto: Nc1ccc(NC(=S)NS)cc1 | Nc1ccc(NC(=S)[N-]S)cc1 | 1386.9
chloromethyl: Nc1ccc(NC(=S)NCCl)cc1 | Nc1ccc(NC(=S)[N-]CCl)cc1 | 1400.9
2-hydroxyethyl: Nc1ccc(NC(=S)NCCO)cc1 | Nc1ccc(NC(=S)[N-]CCO)cc1 | 1411.0
cyclobutyl: Nc1ccc(NC(=S)NC2CCC2)cc1 | Nc1ccc(NC(=S)[N-]C2CCC2)cc1 | 1428.4
trimethylsilyl: C[Si](C)(C)NC(=S)Nc1ccc(N)cc1 | C[Si](C)(C)[N-]C(=S)Nc1ccc(N)cc1 | 1429.0
H: NC(=S)Nc1ccc(N)cc1 | [NH-]C(=S)Nc1ccc(N)cc1 | 1433.2